Isomers (computed, gas phase, 298.15 K, from a machine-learned potential, ±1.1 kJ/mol):

C8H5BrClN:

isomer,ΔH relative to the lowest isomer listed (kJ/mol)
Clc1c[nH]c2cc(Br)ccc12,7
Clc1ccc2c(Br)c[nH]c2c1,5
Clc1cc2cccc(Br)c2[nH]1,0
Clc1cccc2cc(Br)[nH]c12,2

C14H25NO:

isomer,ΔH relative to the lowest isomer listed (kJ/mol)
C1CO[C@H]2CC[C@H](CN3CC3)CCC[C@H]2C1,20
C1CO[C@H]2CC[C@@H](CN3CC3)CCC[C@H]2C1,8
C1CO[C@H]2CC[C@@H](CN3CC3)CCC[C@@H]2C1,6
C1CO[C@H]2CC[C@H](CN3CC3)CCC[C@@H]2C1,0

C2H4Cl2S:

isomer,ΔH relative to the lowest isomer listed (kJ/mol)
CSC(Cl)Cl,18
S[C@H](Cl)CCl,0
ClCSCCl,9

C10H17N3O3S:

isomer,ΔH relative to the lowest isomer listed (kJ/mol)
CN[C@H]1S[C@H](Oc2cnon2)[C@H](C)[C@@]1(C)OC,5
CN[C@H]1S[C@H](Oc2cnon2)[C@H](C)[C@]1(C)OC,5
CN[C@H]1S[C@@H](Oc2cnon2)[C@H](C)[C@@]1(C)OC,0
CN[C@H]1S[C@H](Oc2cnon2)[C@@H](C)[C@@]1(C)OC,1